**Bond strengths, computed (isolated molecules, 298.15 K, from a machine-learned potential, ±0.5 kcal/mol)**

**CCCC(Cl)C(=O)OC**

| bond | radicals formed | bond dissociation enthalpy (kcal/mol) |
| --- | --- | --- |
| C-C | [CH3] + [CH2]CC(Cl)C(=O)OC | 89.6 |
| C-C | [CH2]C + [CH2]C(Cl)C(=O)OC | 89.1 |
| C-C | [CH2]CC + COC(=O)[CH]Cl | 82.8 |
| C-Cl | CCC[CH]C(=O)OC + [Cl] | 75.5 |
| C-C | CCC[CH]Cl + CO[C]=O | 87.9 |
| C-O | CCCC(Cl)[C]=O + C[O] | 99.3 |
| C-O | CCCC(Cl)C([O])=O + [CH3] | 88.2 |
| C-H | [CH2]CCC(Cl)C(=O)OC + [H] | 101.8 |
| C-H | C[CH]CC(Cl)C(=O)OC + [H] | 99.0 |
| C-H | CC[CH]C(Cl)C(=O)OC + [H] | 98.1 |
| C-H | CCC[C](Cl)C(=O)OC + [H] | 89.1 |
| C-H | [CH2]OC(=O)C(Cl)CCC + [H] | 99.7 |

**CCCC(Cl)C(F)F**

| bond | radicals formed | bond dissociation enthalpy (kcal/mol) |
| --- | --- | --- |
| C-C | [CH3] + [CH2]CC(Cl)C(F)F | 90.0 |
| C-C | [CH2]C + [CH2]C(Cl)C(F)F | 89.5 |
| C-C | [CH2]CC + FC(F)[CH]Cl | 90.0 |
| C-Cl | CCC[CH]C(F)F + [Cl] | 83.9 |
| C-C | CCC[CH]Cl + F[CH]F | 91.2 |
| C-F | CCCC(Cl)[CH]F + [F] | 118.9 |
| C-H | [CH2]CCC(Cl)C(F)F + [H] | 101.2 |
| C-H | C[CH]CC(Cl)C(F)F + [H] | 99.3 |
| C-H | CC[CH]C(Cl)C(F)F + [H] | 99.0 |
| C-H | CCC[C](Cl)C(F)F + [H] | 96.9 |
| C-H | CCCC(Cl)[C](F)F + [H] | 100.9 |

**CN(C)CC(Cl)CCO**

| bond | radicals formed | bond dissociation enthalpy (kcal/mol) |
| --- | --- | --- |
| C-N | [CH3] + C[N]CC(Cl)CCO | 80.4 |
| C-N | C[N]C + [CH2]C(Cl)CCO | 80.9 |
| C-C | [CH2]N(C)C + OCC[CH]Cl | 82.4 |
| C-Cl | CN(C)C[CH]CCO + [Cl] | 82.9 |
| C-C | CN(C)C[CH]Cl + [CH2]CO | 91.5 |
| C-C | [CH2]C(Cl)CN(C)C + [CH2]O | 89.5 |
| C-O | [CH2]CC(Cl)CN(C)C + [OH] | 96.9 |
| C-H | [CH2]N(C)CC(Cl)CCO + [H] | 95.2 |
| C-H | CN(C)[CH]C(Cl)CCO + [H] | 91.1 |
| C-H | CN(C)C[C](Cl)CCO + [H] | 95.9 |
| C-H | CN(C)CC(Cl)[CH]CO + [H] | 98.9 |
| C-H | CN(C)CC(Cl)C[CH]O + [H] | 92.4 |
| O-H | CN(C)CC(Cl)CC[O] + [H] | 107.2 |

**CN(C)CC(Cl)Cc1ccccc1**

| bond | radicals formed | bond dissociation enthalpy (kcal/mol) |
| --- | --- | --- |
| C-N | [CH3] + C[N]CC(Cl)Cc1ccccc1 | 78.2 |
| C-N | C[N]C + [CH2]C(Cl)Cc1ccccc1 | 79.8 |
| C-C | [CH2]N(C)C + Cl[CH]Cc1ccccc1 | 80.7 |
| C-Cl | CN(C)C[CH]Cc1ccccc1 + [Cl] | 84.6 |
| C-C | CN(C)C[CH]Cl + [CH2]c1ccccc1 | 77.4 |
| C-C | [CH2]C(Cl)CN(C)C + [c]1ccccc1 | 103.7 |
| C-H | [CH2]N(C)CC(Cl)Cc1ccccc1 + [H] | 93.2 |
| C-H | CN(C)[CH]C(Cl)Cc1ccccc1 + [H] | 89.0 |
| C-H | CN(C)C[C](Cl)Cc1ccccc1 + [H] | 96.2 |
| C-H | CN(C)CC(Cl)[CH]c1ccccc1 + [H] | 89.0 |
| C-H | CN(C)CC(Cl)Cc1[c]cccc1 + [H] | 112.9 |
| C-H | CN(C)CC(Cl)Cc1c[c]ccc1 + [H] | 112.5 |
| C-H | CN(C)CC(Cl)Cc1cc[c]cc1 + [H] | 112.7 |

**COC(=O)C(Cl)COC(F)(F)F**

| bond | radicals formed | bond dissociation enthalpy (kcal/mol) |
| --- | --- | --- |
| C-O | [CH3] + [O]C(=O)C(Cl)COC(F)(F)F | 90.5 |
| C-O | C[O] + O=[C]C(Cl)COC(F)(F)F | 101.5 |
| C-C | CO[C]=O + FC(F)(F)OC[CH]Cl | 88.0 |
| C-Cl | COC(=O)[CH]COC(F)(F)F + [Cl] | 75.5 |
| C-C | COC(=O)[CH]Cl + [CH2]OC(F)(F)F | 81.5 |
| C-O | [CH2]C(Cl)C(=O)OC + [O]C(F)(F)F | 96.6 |
| C-O | COC(=O)C(Cl)C[O] + F[C](F)F | 103.7 |
| C-F | COC(=O)C(Cl)CO[C](F)F + [F] | 128.0 |
| C-H | [CH2]OC(=O)C(Cl)COC(F)(F)F + [H] | 100.2 |
| C-H | COC(=O)[C](Cl)COC(F)(F)F + [H] | 91.3 |
| C-H | COC(=O)C(Cl)[CH]OC(F)(F)F + [H] | 98.1 |

**COC(=O)C(Cl)Cc1cccs1**

| bond | radicals formed | bond dissociation enthalpy (kcal/mol) |
| --- | --- | --- |
| C-O | [CH3] + [O]C(=O)C(Cl)Cc1cccs1 | 89.8 |
| C-O | C[O] + O=[C]C(Cl)Cc1cccs1 | 101.0 |
| C-C | CO[C]=O + Cl[CH]Cc1cccs1 | 89.0 |
| C-Cl | COC(=O)[CH]Cc1cccs1 + [Cl] | 76.6 |
| C-C | COC(=O)[CH]Cl + [CH2]c1cccs1 | 68.6 |
| C-C | [CH2]C(Cl)C(=O)OC + [c]1cccs1 | 108.6 |
| C-H | [CH2]OC(=O)C(Cl)Cc1cccs1 + [H] | 99.9 |
| C-H | COC(=O)[C](Cl)Cc1cccs1 + [H] | 90.7 |
| C-H | COC(=O)C(Cl)[CH]c1cccs1 + [H] | 86.1 |
| C-H | COC(=O)C(Cl)Cc1[c]ccs1 + [H] | 115.9 |
| C-H | COC(=O)C(Cl)Cc1c[c]cs1 + [H] | 116.0 |
| C-H | COC(=O)C(Cl)Cc1cc[c]s1 + [H] | 117.7 |